Conformers, calculated (isolated molecules, atoms numbered as in the SMILES, hydrogens last, ±0.4 kJ/mol)

**[SiH3]/C=C\c1cccc(-c2ccc(Cl)cc2)c1**

conformer: shape | ΔE (kJ/mol)
1: C2-C3-C4-C5 -146°; C7-C8-C9-C10 142° | 0.00
2: C2-C3-C4-C5 145°; C7-C8-C9-C10 -39° | 1.67

**[SiH3]/C=C\c1cccc(-c2ccccc2)c1**

1: C2-C3-C4-C5 146°; C7-C8-C9-C10 37° | 0.00
2: C2-C3-C4-C5 146°; C7-C8-C9-C10 141° | 1.64
3: C2-C3-C4-C5 -34°; C7-C8-C9-C10 40° | 2.54

**[SiH3]/C=C/c1cccc(C2CC2)c1**

1: C2-C3-C4-C5 176°; C7-C8-C9-C10 35° | 0.00
2: C2-C3-C4-C5 -3°; C7-C8-C9-C10 145° | 0.02
3: C2-C3-C4-C5 -4°; C7-C8-C9-C10 36° | 0.13
4: C2-C3-C4-C5 -5°; C7-C8-C9-C10 123° | 4.14

**[SiH3]/C=C\c1cccc(Cc2ccccc2)c1**

1: C2-C3-C4-C5 -147°; C7-C8-C9-C10 126°; C8-C9-C10-C11 112° | 0.00
2: C2-C3-C4-C5 -145°; C7-C8-C9-C10 126°; C8-C9-C10-C11 107° | 0.09
3: C2-C3-C4-C5 145°; C7-C8-C9-C10 -73°; C8-C9-C10-C11 116° | 2.77
4: C2-C3-C4-C5 146°; C7-C8-C9-C10 137°; C8-C9-C10-C11 110° | 2.83
5: C2-C3-C4-C5 35°; C7-C8-C9-C10 50°; C8-C9-C10-C11 66° | 5.05